Conformers, computed (isolated molecules, atoms numbered as in the SMILES, hydrogens last, ±0.004 eV)

C#C[C@H]1C[C@@H](N)[C@@]1(C)CC

conformer,shape,ΔE (eV)
1,C4-C5-N6-H16 60°; C5-C7-C9-C10 -180°,0.000
2,C4-C5-N6-H16 -76°; C5-C7-C9-C10 -84°,0.015
3,C4-C5-N6-H16 49°; C5-C7-C9-C10 173°,0.037
4,C4-C5-N6-H16 -172°; C5-C7-C9-C10 -84°,0.056
5,C4-C5-N6-H16 44°; C5-C7-C9-C10 -70°,0.065

C#C[C@H]1C[C@@H](N)CC[C@@H]1SC

conformer,shape,ΔE (eV)
1,C4-C5-N6-H17 61°; C8-C9-S10-C11 145°; C2 on C3 equatorial; N6 on C5 equatorial; S10 on C9 equatorial,0.000
2,C4-C5-N6-H17 180°; C8-C9-S10-C11 144°; C2 on C3 equatorial; N6 on C5 equatorial; S10 on C9 equatorial,0.007
3,C4-C5-N6-H17 -62°; C8-C9-S10-C11 -74°; C2 on C3 equatorial; N6 on C5 equatorial; S10 on C9 equatorial,0.012
4,C4-C5-N6-H17 -61°; C8-C9-S10-C11 65°; C2 on C3 equatorial; N6 on C5 equatorial; S10 on C9 equatorial,0.012
5,C4-C5-N6-H17 61°; C8-C9-S10-C11 -74°; C2 on C3 equatorial; N6 on C5 equatorial; S10 on C9 equatorial,0.020

C#C[C@H]1C[C@H](NC(=O)[C@@H]2[C@@H](C#N)CC[C@@]2(C)N)[C@H]1[C@@H](C)C(=O)O

conformer,shape,ΔE (eV)
1,C4-C5-N6-C7 167°; C5-N6-C7-O8 -23°; N6-C7-C9-C10 176°; C14-C15-N17-H39 -77°; C5-C18-C19-C20 169°; hydrogen bond N6-H···N17 2.24 Å; hydrogen bond O23-H···N12 2.14 Å,0.000
2,C4-C5-N6-C7 163°; C5-N6-C7-O8 -22°; N6-C7-C9-C10 -177°; C14-C15-N17-H39 45°; C5-C18-C19-C20 171°; hydrogen bond O23-H···N12 2.06 Å,0.021
3,C4-C5-N6-C7 136°; C5-N6-C7-O8 180°; N6-C7-C9-C10 -99°; C14-C15-N17-H39 -180°; C5-C18-C19-C20 -171°; hydrogen bond O23-H···N17 1.75 Å,0.108
4,C4-C5-N6-C7 152°; C5-N6-C7-O8 3°; N6-C7-C9-C10 180°; C14-C15-N17-H39 40°; C5-C18-C19-C20 36°; hydrogen bond N6-H···N17 2.18 Å,0.276
5,C4-C5-N6-C7 163°; C5-N6-C7-O8 -7°; N6-C7-C9-C10 -47°; C14-C15-N17-H39 57°; C5-C18-C19-C20 170°,0.285

C#C[C@H]1C[C@H](NC(=O)c2ccccc2)CCC[C@@H]1C(=O)O

conformer,shape,ΔE (eV)
1,C4-C5-N6-C7 160°; C5-N6-C7-O8 5°; N6-C7-C9-C10 159°; C17-C18-C19-O20 -94°; C18-C19-O21-H40 -177°,0.000
2,C4-C5-N6-C7 78°; C5-N6-C7-O8 -2°; N6-C7-C9-C10 25°; C17-C18-C19-O20 96°; C18-C19-O21-H40 178°,0.045
3,C4-C5-N6-C7 71°; C5-N6-C7-O8 2°; N6-C7-C9-C10 155°; C17-C18-C19-O20 99°; C18-C19-O21-H40 178°,0.054

C#C[C@H]1C[C@@H](NC(=O)c2ccccc2)CCC[C@H]1C(=O)O

conformer,shape,ΔE (eV)
1,C4-C5-N6-C7 -150°; C5-N6-C7-O8 3°; N6-C7-C9-C10 25°; C17-C18-C19-O20 12°; C18-C19-O21-H40 -179°,0.000
2,C4-C5-N6-C7 -83°; C5-N6-C7-O8 -10°; N6-C7-C9-C10 22°; C17-C18-C19-O20 11°; C18-C19-O21-H40 -179°,0.039
3,C4-C5-N6-C7 -153°; C5-N6-C7-O8 4°; N6-C7-C9-C10 -21°; C17-C18-C19-O20 62°; C18-C19-O21-H40 180°,0.055
4,C4-C5-N6-C7 -77°; C5-N6-C7-O8 -4°; N6-C7-C9-C10 -159°; C17-C18-C19-O20 -107°; C18-C19-O21-H40 179°,0.083

C#C[C@H]1C[C@@H](NC(=O)c2ccccc2)CCC[C@@H]1C(=O)O

conformer,shape,ΔE (eV)
1,C4-C5-N6-C7 -76°; C5-N6-C7-O8 -4°; N6-C7-C9-C10 22°; C17-C18-C19-O20 -91°; C18-C19-O21-H40 -177°,0.000
2,C4-C5-N6-C7 -156°; C5-N6-C7-O8 -3°; N6-C7-C9-C10 24°; C17-C18-C19-O20 -147°; C18-C19-O21-H40 178°,0.042
3,C4-C5-N6-C7 -162°; C5-N6-C7-O8 -4°; N6-C7-C9-C10 23°; C17-C18-C19-O20 -76°; C18-C19-O21-H40 -177°,0.059
4,C4-C5-N6-C7 -79°; C5-N6-C7-O8 1°; N6-C7-C9-C10 156°; C17-C18-C19-O20 110°; C18-C19-O21-H40 180°,0.072
5,C4-C5-N6-C7 -155°; C5-N6-C7-O8 -1°; N6-C7-C9-C10 -156°; C17-C18-C19-O20 20°; C18-C19-O21-H40 -177°,0.082